**Computed effects of one substituent (isolated molecules, 298.15 K, machine-learned potential, ±0.5 kcal/mol)**

**Bond dissociation enthalpy**

substituent     molecule                       product                             bond dissociation enthalpy (kcal/mol)
silyl           CC(C)CC(=O)OC(=O)C[SiH3]       CC(C)CC([O])=O + O=[C]C[SiH3]       89.6
H               CC(=O)OC(=O)CC(C)C             C[C]=O + CC(C)CC([O])=O             89.7
isopropyl       CC(C)CC(=O)OC(=O)CC(C)C        CC(C)C[C]=O + CC(C)CC([O])=O        90.0
carbamoyl       CC(C)CC(=O)OC(=O)CC(N)=O       CC(C)CC([O])=O + NC(=O)C[C]=O       90.4
4-aminophenyl   CC(C)CC(=O)OC(=O)Cc1ccc(N)cc1  CC(C)CC([O])=O + Nc1ccc(C[C]=O)cc1  90.9
4-methylphenyl  Cc1ccc(CC(=O)OC(=O)CC(C)C)cc1  Cc1ccc(C[C]=O)cc1 + CC(C)CC([O])=O  91.7

substituent     molecule                            product                                      bond dissociation enthalpy (kcal/mol)
methylthio      CSC1CCN([N+](=O)[O-])CC1            CSC1[CH]CN([N+](=O)[O-])CC1 + [H]            98.9
formyl          O=CC1CCN([N+](=O)[O-])CC1           O=CC1[CH]CN([N+](=O)[O-])CC1 + [H]           99.6
tert-butyl      CC(C)(C)C1CCN([N+](=O)[O-])CC1      CC(C)(C)C1[CH]CN([N+](=O)[O-])CC1 + [H]      99.8
methylsulfonyl  CS(=O)(=O)C1CCN([N+](=O)[O-])CC1    CS(=O)(=O)C1[CH]CN([N+](=O)[O-])CC1 + [H]    100.0
nitro           O=[N+]([O-])C1CCN([N+](=O)[O-])CC1  O=[N+]([O-])C1[CH]CN([N+](=O)[O-])CC1 + [H]  100.3
mercapto        O=[N+]([O-])N1CCC(S)CC1             O=[N+]([O-])N1C[CH]C(S)CC1 + [H]             100.7
hydroxymethyl   O=[N+]([O-])N1CCC(CO)CC1            O=[N+]([O-])N1C[CH]C(CO)CC1 + [H]            100.7
ethynyl         C#CC1CCN([N+](=O)[O-])CC1           C#CC1[CH]CN([N+](=O)[O-])CC1 + [H]           101.4

**Deprotonation enthalpy**

substituent    molecule                 product                      deprotonation enthalpy (kcal/mol)
acetyl         CC(=O)CC(=O)N(C)CC(C)C   CC(=O)[CH-]C(=O)N(C)CC(C)C   348.4
vinyl          C=CCC(=O)N(C)CC(C)C      C=C[CH-]C(=O)N(C)CC(C)C      359.0
acetamido      CC(=O)NCC(=O)N(C)CC(C)C  CC(=O)N[CH-]C(=O)N(C)CC(C)C  362.9
dimethylamino  CC(C)CN(C)C(=O)CN(C)C    CC(C)CN(C)C(=O)[CH-]N(C)C    373.6
ethyl          CCCC(=O)N(C)CC(C)C       CC[CH-]C(=O)N(C)CC(C)C       373.8
amino          CC(C)CN(C)C(=O)CN        CC(C)CN(C)C(=O)[CH-]N        374.0
methoxy        COCC(=O)N(C)CC(C)C       CO[CH-]C(=O)N(C)CC(C)C       374.1
fluoro         CC(C)CN(C)C(=O)CF        CC(C)CN(C)C(=O)[CH-]F        374.3